# Enthalpies of isomers of C9H7F2N7OS (computed, isolated molecules, 298.15 K, ±0.9 kcal/mol)

| isomer | relative enthalpy (kcal/mol) |
| --- | --- |
| CN(CC(F)F)c1snnc1C#C/N=N/c1ncno1 | 71.7 |
| C=Cc1nncc(Sc2nn[nH]n2)c1C(F)(F)C(N)=O | 0.0 |